Vibrations (computed, isolated molecules, harmonic):

**CC(=O)[C@H]1CC[C@@H](Cc2ccccc2)C1, C14H18O**

Harmonic vibrations (cm^-1): 23, 35, 41, 55, 75, 116, 151, 192, 246, 281, 288, 349, 377, 411, 414, 471, 550, 564, 588, 613, 629, 667, 712, 743, 768, 826, 843, 858, 871, 909, 926, 928, 953, 978, 982, 987, 1004, 1018, 1024, 1042, 1050, 1078, 1086, 1117, 1128, 1167, 1168, 1176, 1198, 1204, 1229, 1234, 1257, 1292, 1299, 1318, 1331, 1344, 1346, 1359, 1364, 1377, 1396, 1400, 1474, 1485, 1486, 1487, 1491, 1492, 1508, 1532, 1632, 1654, 1770, 3006, 3019, 3027, 3035, 3041, 3049, 3062, 3074, 3098, 3108, 3112, 3125, 3162, 3166, 3169, 3185, 3194, 3206
Zero-point energy: 755 kJ/mol
Entropy at 298.15 K (vibrations below 60 cm^-1 counted as 60): 502.5 J/(mol K)
Rotational constants (GHz): 1.202, 0.300, 0.265

**O=CCOC(=O)OCC(F)F, C5H6F2O4**

Harmonic vibrations (cm^-1): 43, 46, 65, 90, 124, 155, 238, 274, 302, 340, 384, 480, 540, 606, 680, 752, 783, 815, 878, 909, 958, 1077, 1112, 1126, 1152, 1165, 1200, 1298, 1315, 1334, 1371, 1400, 1408, 1415, 1460, 1467, 1486, 1797, 1814, 2945, 3065, 3102, 3126, 3133, 3174
Zero-point energy: 313 kJ/mol
Entropy at 298.15 K (vibrations below 60 cm^-1 counted as 60): 439.4 J/(mol K)
Rotational constants (GHz): 3.017, 0.489, 0.467

**CCc1ccc(P(=O)(OC)OC)o1, C8H13O4P**

Harmonic vibrations (cm^-1): 26, 42, 65, 75, 93, 97, 108, 124, 161, 166, 212, 237, 287, 322, 333, 379, 406, 440, 505, 560, 640, 658, 709, 790, 815, 823, 871, 892, 955, 959, 1005, 1026, 1082, 1083, 1098, 1124, 1192, 1193, 1195, 1217, 1218, 1229, 1247, 1293, 1311, 1362, 1391, 1417, 1482, 1485, 1488, 1506, 1508, 1509, 1513, 1515, 1516, 1555, 1635, 3046, 3047, 3048, 3048, 3099, 3126, 3131, 3132, 3134, 3171, 3172, 3259, 3273
Zero-point energy: 549 kJ/mol
Entropy at 298.15 K (vibrations below 60 cm^-1 counted as 60): 519.5 J/(mol K)
Rotational constants (GHz): 1.113, 0.466, 0.426

**CN(C)C(=N)CCN, C5H13N3**

Harmonic vibrations (cm^-1): 50, 101, 127, 158, 168, 194, 254, 285, 358, 420, 446, 489, 568, 688, 734, 841, 866, 885, 904, 993, 1030, 1082, 1096, 1127, 1130, 1172, 1177, 1236, 1276, 1316, 1348, 1385, 1404, 1444, 1452, 1483, 1486, 1496, 1498, 1508, 1517, 1539, 1655, 1670, 2993, 3012, 3047, 3055, 3090, 3099, 3101, 3105, 3157, 3165, 3492, 3510, 3576
Zero-point energy: 499 kJ/mol
Entropy at 298.15 K (vibrations below 60 cm^-1 counted as 60): 401.7 J/(mol K)
Rotational constants (GHz): 2.908, 1.446, 1.236

**C=C[C@H](C=O)O/C=C\F, C6H7FO2**

Harmonic vibrations (cm^-1): 15, 70, 92, 118, 120, 236, 253, 303, 426, 478, 519, 612, 649, 731, 800, 854, 874, 958, 988, 1016, 1035, 1064, 1105, 1158, 1191, 1279, 1296, 1314, 1347, 1399, 1419, 1448, 1688, 1755, 1790, 2968, 3032, 3158, 3179, 3201, 3254, 3256
Zero-point energy: 314 kJ/mol
Entropy at 298.15 K (vibrations below 60 cm^-1 counted as 60): 410.4 J/(mol K)
Rotational constants (GHz): 2.724, 0.903, 0.745

**C=CO[C@H](/C=C/P(C)C)OC, C8H15O2P**

Harmonic vibrations (cm^-1): 22, 38, 67, 83, 98, 108, 141, 198, 201, 212, 225, 240, 251, 289, 307, 343, 405, 482, 612, 689, 699, 715, 724, 803, 805, 834, 854, 887, 901, 934, 969, 971, 990, 1012, 1070, 1087, 1152, 1185, 1193, 1218, 1254, 1314, 1318, 1330, 1342, 1395, 1399, 1440, 1467, 1468, 1477, 1482, 1484, 1499, 1520, 1679, 1698, 3020, 3022, 3025, 3027, 3098, 3113, 3113, 3128, 3129, 3130, 3155, 3161, 3171, 3189, 3274
Zero-point energy: 570 kJ/mol
Entropy at 298.15 K (vibrations below 60 cm^-1 counted as 60): 504.9 J/(mol K)
Rotational constants (GHz): 1.506, 0.443, 0.384